## Calculated geometry (gas phase, Å, at the energy minimum)

### C[C@@H](CB(O)O)c1ccccc1, C9H13BO2

Rotational constants (GHz): 1.405, 0.633, 0.529

25
C[C@@H](CB(O)O)c1ccccc1 C9H13BO2
C 0.375 2.371 -0.612
C -0.449 1.154 -0.193
C -1.231 0.586 -1.388
B -2.242 -0.607 -1.104
O -2.128 -1.482 -0.072
O -3.312 -0.833 -1.924
C 0.438 0.121 0.466
C 0.311 -0.160 1.827
C 1.129 -1.103 2.446
C 2.092 -1.778 1.708
C 2.233 -1.505 0.350
C 1.413 -0.566 -0.263
H 1.099 2.096 -1.381
H -0.271 3.148 -1.021
H 0.923 2.785 0.234
H -1.171 1.480 0.560
H -1.777 1.410 -1.860
H -0.519 0.248 -2.150
H -1.346 -1.331 0.465
H -3.380 -0.188 -2.627
H -0.438 0.365 2.407
H 1.010 -1.307 3.500
H 2.727 -2.512 2.183
H 2.979 -2.027 -0.231
H 1.533 -0.366 -1.320

### CS[C@@H](OB(O)O)N(C)c1snc(C)c1F, C7H12BFN2O3S2

Rotational constants (GHz): 0.642, 0.283, 0.260

28
CS[C@@H](OB(O)O)N(C)c1snc(C)c1F C7H12BFN2O3S2
C 2.865 -1.727 1.188
S 2.408 -0.232 0.294
C 0.698 -0.106 0.900
O 0.712 0.009 2.292
B -0.468 0.004 3.011
O -1.694 0.217 2.459
O -0.335 -0.221 4.343
N 0.015 1.032 0.289
C 0.623 2.332 0.578
C -0.343 0.841 -1.046
S 0.023 1.921 -2.334
N -0.743 1.046 -3.507
C -1.253 -0.056 -2.991
C -1.992 -1.038 -3.834
C -1.051 -0.193 -1.601
F -1.538 -1.231 -0.899
H 3.878 -1.975 0.883
H 2.836 -1.548 2.258
H 2.204 -2.550 0.923
H 0.165 -1.008 0.601
H -1.616 0.522 1.548
H -1.177 -0.152 4.793
H 1.532 2.500 -0.006
H 0.879 2.365 1.633
H -0.100 3.113 0.358
H -2.984 -1.226 -3.425
H -2.085 -0.650 -4.843
H -1.462 -1.990 -3.865

### N=C(CN)OCc1ccccc1, C9H12N2O

Rotational constants (GHz): 2.024, 0.477, 0.455

24
N=C(CN)OCc1ccccc1 C9H12N2O
N 0.309 0.479 -2.072
C 0.248 1.384 -1.190
C 1.200 2.542 -1.008
N 2.083 2.670 -2.157
O -0.713 1.434 -0.249
C -1.629 0.324 -0.213
C -1.076 -0.818 0.590
C -1.116 -0.766 1.983
C -0.596 -1.806 2.744
C -0.036 -2.913 2.114
C 0.005 -2.972 0.725
C -0.511 -1.927 -0.035
H 1.124 0.670 -2.651
H 0.605 3.432 -0.786
H 1.797 2.332 -0.121
H 2.907 3.199 -1.913
H 1.623 3.164 -2.908
H -1.858 0.017 -1.230
H -2.519 0.729 0.262
H -1.557 0.093 2.471
H -0.633 -1.758 3.823
H 0.366 -3.726 2.703
H 0.441 -3.830 0.233
H -0.463 -1.954 -1.114

### CCc1ccnc(C#C[C@@H]2OCCS2)c1, C12H13NOS

Rotational constants (GHz): 1.268, 0.203, 0.188

28
CCc1ccnc(C#C[C@@H]2OCCS2)c1 C12H13NOS
C -1.810 3.884 1.836
C -1.551 3.779 0.334
C -1.589 2.352 -0.131
C -2.786 1.729 -0.475
C -2.773 0.392 -0.851
N -1.672 -0.359 -0.907
C -0.518 0.242 -0.578
C 0.672 -0.555 -0.633
C 1.691 -1.205 -0.656
C 2.899 -2.028 -0.684
O 2.760 -3.155 -1.507
C 2.025 -4.133 -0.789
C 2.740 -4.333 0.540
S 3.285 -2.666 1.013
C -0.434 1.581 -0.189
H -1.777 4.922 2.164
H -2.789 3.476 2.088
H -1.061 3.324 2.395
H -0.579 4.211 0.097
H -2.301 4.356 -0.209
H -3.719 2.276 -0.455
H -3.694 -0.107 -1.124
H 3.750 -1.458 -1.046
H 2.020 -5.033 -1.398
H 1.000 -3.789 -0.627
H 3.606 -4.980 0.430
H 2.073 -4.729 1.302
H 0.530 2.003 0.060